## Conformers (computed, gas phase, atoms numbered as in the SMILES, hydrogens last, from a machine-learned potential, ±0.1 kcal/mol)

### CC(=O)Nc1ccc(NS(=O)(=O)[C@H]2CCCS[C@H]2C)cc1

conformer	shape	relative energy (kcal/mol)
1	C1-C2-N4-C5 177°; C2-N4-C5-C6 3°; C7-C8-N9-S10 -122°; C8-N9-S10-O11 169°; N9-S10-C13-C14 70°; S10 on C13 equatorial; C19 on C18 axial	0.00
2	C1-C2-N4-C5 -177°; C2-N4-C5-C6 -3°; C7-C8-N9-S10 -129°; C8-N9-S10-O11 -173°; N9-S10-C13-C14 178°; S10 on C13 equatorial; C19 on C18 axial	1.85
3	C1-C2-N4-C5 177°; C2-N4-C5-C6 -175°; C7-C8-N9-S10 -106°; C8-N9-S10-O11 -32°; N9-S10-C13-C14 71°; S10 on C13 equatorial; C19 on C18 axial	2.32
4	C1-C2-N4-C5 -180°; C2-N4-C5-C6 1°; C7-C8-N9-S10 98°; C8-N9-S10-O11 30°; N9-S10-C13-C14 177°; S10 on C13 equatorial; C19 on C18 axial	2.81
5	C1-C2-N4-C5 -179°; C2-N4-C5-C6 -6°; C7-C8-N9-S10 -36°; C8-N9-S10-O11 -137°; N9-S10-C13-C14 -52°; S10 on C13 equatorial; C19 on C18 axial	4.23

### CC(=O)Nc1ccc(OC(=O)c2nnn[nH]2)cc1Cl

conformer	shape	relative energy (kcal/mol)
1	C1-C2-N4-C5 179°; C2-N4-C5-C6 1°; C7-C8-O9-C10 -67°; C8-O9-C10-O11 0°; O9-C10-C12-N13 -1°	0.00
2	C1-C2-N4-C5 -178°; C2-N4-C5-C6 -2°; C7-C8-O9-C10 -116°; C8-O9-C10-O11 0°; O9-C10-C12-N13 2°	0.00
3	C1-C2-N4-C5 -176°; C2-N4-C5-C6 -1°; C7-C8-O9-C10 116°; C8-O9-C10-O11 0°; O9-C10-C12-N13 -180°	1.50
4	C1-C2-N4-C5 -177°; C2-N4-C5-C6 -2°; C7-C8-O9-C10 68°; C8-O9-C10-O11 -162°; O9-C10-C12-N13 12°	4.08
5	C1-C2-N4-C5 -177°; C2-N4-C5-C6 2°; C7-C8-O9-C10 111°; C8-O9-C10-O11 167°; O9-C10-C12-N13 -6°	4.18

### CC(=O)Nc1ccc(OC[C@H]2CO[C@H]3OCN[C@]23N)cn1

conformer	shape	relative energy (kcal/mol)
1	C1-C2-N4-C5 178°; C2-N4-C5-C6 1°; C7-C8-O9-C10 1°; C8-O9-C10-C11 -178°; O9-C10-C11-C12 64°	0.00
2	C1-C2-N4-C5 -178°; C2-N4-C5-C6 -1°; C7-C8-O9-C10 -2°; C8-O9-C10-C11 -179°; O9-C10-C11-C12 61°	0.03
3	C1-C2-N4-C5 -177°; C2-N4-C5-C6 -4°; C7-C8-O9-C10 -2°; C8-O9-C10-C11 -178°; O9-C10-C11-C12 -44°	1.02
4	C1-C2-N4-C5 177°; C2-N4-C5-C6 2°; C7-C8-O9-C10 -174°; C8-O9-C10-C11 76°; O9-C10-C11-C12 59°	1.09
5	C1-C2-N4-C5 179°; C2-N4-C5-C6 -1°; C7-C8-O9-C10 -5°; C8-O9-C10-C11 -78°; O9-C10-C11-C12 177°	2.06

### CC(=O)Nc1ccc(OC[C@H]2CO[C@@H]3OCN[C@]23N)cn1

conformer	shape	relative energy (kcal/mol)
1	C1-C2-N4-C5 -179°; C2-N4-C5-C6 1°; C7-C8-O9-C10 101°; C8-O9-C10-C11 -79°; O9-C10-C11-C12 -175°	0.00
2	C1-C2-N4-C5 -177°; C2-N4-C5-C6 -2°; C7-C8-O9-C10 -179°; C8-O9-C10-C11 176°; O9-C10-C11-C12 168°	0.36
3	C1-C2-N4-C5 177°; C2-N4-C5-C6 2°; C7-C8-O9-C10 -56°; C8-O9-C10-C11 160°; O9-C10-C11-C12 169°	1.29
4	C1-C2-N4-C5 178°; C2-N4-C5-C6 2°; C7-C8-O9-C10 -177°; C8-O9-C10-C11 78°; O9-C10-C11-C12 63°	1.69
5	C1-C2-N4-C5 -177°; C2-N4-C5-C6 -2°; C7-C8-O9-C10 -178°; C8-O9-C10-C11 179°; O9-C10-C11-C12 -60°	2.38